Proton affinities of O=C(S)CC(F)F, calculated (isolated molecules, 298.15 K, ±0.4 kcal/mol)

ion formed,atom,proton affinity (kcal/mol)
[OH+]=C(S)CC(F)F,O,189.9
O=C([SH2+])CC(F)F,S,174.9